Computed electron affinities of radicals (gas phase, 298.15 K, machine-learned potential, ±2 kJ/mol)

radical	anion	electron affinity (kJ/mol)
COC(=O)[C]1CCC(NC(C)=O)CC1	COC(=O)[C-]1CCC(NC(C)=O)CC1	159
COC(=O)C1CCC([N]C(C)=O)CC1	COC(=O)C1CCC([N-]C(C)=O)CC1	271
[CH2]C(=O)NC1CCC(C(=O)OC)CC1	[CH2-]C(=O)NC1CCC(C(=O)OC)CC1	158
COC(=O)[C]1CCC(c2ccccc2)CC1	COC(=O)[C-]1CCC(c2ccccc2)CC1	151
COC1CC[C](C=O)CC1	COC1CC[C-](C=O)CC1	163
[CH2]C(=O)OC1CCC(OC)CC1	[CH2-]C(=O)OC1CCC(OC)CC1	176
CS(=O)(=O)[C]1CCC(C(F)(F)F)CC1	CS(=O)(=O)[C-]1CCC(C(F)(F)F)CC1	206
[CH2]S(=O)(=O)C1CCC(C=O)CC1	[CH2-]S(=O)(=O)C1CCC(C=O)CC1	236
CS(=O)(=O)[C]1CCC(C=O)CC1	CS(=O)(=O)[C-]1CCC(C=O)CC1	204
CS(=O)(=O)C1CC[C](C=O)CC1	CS(=O)(=O)C1CC[C-](C=O)CC1	202
[CH2]S(=O)(=O)C1CCC([N+](=O)[O-])CC1	[CH2-]S(=O)(=O)C1CCC([N+](=O)[O-])CC1	255
CS(=O)(=O)[C]1CCC([N+](=O)[O-])CC1	CS(=O)(=O)[C-]1CCC([N+](=O)[O-])CC1	223